Conformers of CC(=O)N[C@H]1CC[C@H](S(=O)(=O)Nc2ccccc2)CCN1 (calculated, isolated molecules, atoms numbered as in the SMILES, hydrogens last, from a machine-learned potential, ±0.4 kJ/mol):

conformer	shape	ΔE (kJ/mol)
1	C1-C2-N4-C5 174°; C2-N4-C5-C6 74°; C7-C8-S9-O10 -52°; C8-S9-N12-C13 50°; S9-N12-C13-C14 50°	0.0
2	C1-C2-N4-C5 -175°; C2-N4-C5-C6 79°; C7-C8-S9-O10 54°; C8-S9-N12-C13 -52°; S9-N12-C13-C14 131°	1.8
3	C1-C2-N4-C5 169°; C2-N4-C5-C6 73°; C7-C8-S9-O10 170°; C8-S9-N12-C13 54°; S9-N12-C13-C14 -132°	7.1
4	C1-C2-N4-C5 178°; C2-N4-C5-C6 -59°; C7-C8-S9-O10 176°; C8-S9-N12-C13 52°; S9-N12-C13-C14 47°	7.7
5	C1-C2-N4-C5 174°; C2-N4-C5-C6 75°; C7-C8-S9-O10 -77°; C8-S9-N12-C13 -85°; S9-N12-C13-C14 102°	11.6